# Bond lengths and angles, calculated (gas phase, atoms numbered as in the SMILES, hydrogens last)

## N#CCCC(=O)/C=C\c1ccco1

bond	length (Å)
N1#C2	1.156
C2-C3	1.462
C3-C4	1.523
C4-C5	1.516
C5=O6	1.219
C5-C7	1.466
C7=C8	1.352
C8-C9	1.435
C9:C10	1.371
C10:C11	1.421
C11:C12	1.359
C12:O13	1.348
O13:C9	1.378
C3-H14	1.088
C3-H15	1.088
C4-H16	1.092
C4-H17	1.092
C7-H18	1.082
C8-H19	1.084
C10-H20	1.072
C11-H21	1.075
C12-H22	1.074

angle	value (degrees)
N1-C2-C3	178.7
C2-C3-C4	111.3
C3-C4-C5	111.4
C4-C5-O6	120.6
C4-C5-C7	115.1
O6-C5-C7	124.3
C5-C7-C8	128.1
C7-C8-C9	132.6
C8-C9-C10	138.6
C8-C9-O13	112.3
C10-C9-O13	109.1
C9-C10-C11	106.6
C10-C11-C12	106.2
C11-C12-O13	110.9

## CSCNC(=O)NCC(C)=O

bond	length (Å)
C1-S2	1.802
S2-C3	1.810
C3-N4	1.441
N4-C5	1.378
C5=O6	1.220
C5-N7	1.369
N7-C8	1.436
C8-C9	1.512
C9-C10	1.502
C9=O11	1.212
C1-H12	1.087
C1-H13	1.087
C1-H14	1.088
C3-H15	1.088
C3-H16	1.086
N4-H17	1.007
N7-H18	1.009
C8-H19	1.094
C8-H20	1.093
C10-H21	1.090
C10-H22	1.090
C10-H23	1.085

angle	value (degrees)
C1-S2-C3	99.4
S2-C3-N4	114.4
C3-N4-C5	119.3
N4-C5-O6	123.4
N4-C5-N7	114.2
O6-C5-N7	122.4
C5-N7-C8	118.8
N7-C8-C9	109.8
C8-C9-C10	116.3
C8-C9-O11	121.0
C10-C9-O11	122.7

## CC(C)c1ccccc1N(C)CNN

bond	length (Å)
C1-C2	1.524
C2-C3	1.531
C2-C4	1.515
C4:C5	1.394
C5:C6	1.392
C6:C7	1.386
C7:C8	1.391
C8:C9	1.395
C9-N10	1.430
N10-C11	1.454
N10-C12	1.470
C12-N13	1.442
N13-N14	1.425
C9:C4	1.409
C1-H15	1.090
C1-H16	1.090
C1-H17	1.090
C2-H18	1.090
C3-H19	1.091
C3-H20	1.091
C3-H21	1.089
C5-H22	1.080
C6-H23	1.081
C7-H24	1.081
C8-H25	1.081
C11-H26	1.087
C11-H27	1.099
C11-H28	1.089
C12-H29	1.099
C12-H30	1.090
N13-H31	1.010
N14-H32	1.018
N14-H33	1.011

angle	value (degrees)
C1-C2-C3	110.2
C1-C2-C4	113.8
C3-C2-C4	109.6
C2-C4-C5	121.2
C2-C4-C9	120.5
C5-C4-C9	118.1
C4-C5-C6	121.9
C5-C6-C7	119.6
C6-C7-C8	119.5
C7-C8-C9	121.0
C8-C9-N10	121.1
C8-C9-C4	119.9
N10-C9-C4	119.0
C9-N10-C11	114.9

## COCN[C@H](F)C(=O)O

bond	length (Å)
C1-O2	1.415
O2-C3	1.400
C3-N4	1.447
N4-C5	1.394
C5-F6	1.414
C5-C7	1.520
C7=O8	1.200
C7-O9	1.338
C1-H10	1.085
C1-H11	1.094
C1-H12	1.090
C3-H13	1.094
C3-H14	1.089
N4-H15	1.009
C5-H16	1.086
O9-H17	0.966

angle	value (degrees)
C1-O2-C3	112.6
O2-C3-N4	111.6
C3-N4-C5	116.4
N4-C5-F6	113.2
N4-C5-C7	109.7
F6-C5-C7	104.5
C5-C7-O8	123.9
C5-C7-O9	111.7
O8-C7-O9	124.4

## FC(F)c1n[nH]c2cnccc12

bond	length (Å)
F1-C2	1.360
C2-F3	1.360
C2-C4	1.483
C4:N5	1.320
N5:N6	1.343
N6:C7	1.364
C7:C8	1.401
C8:N9	1.319
N9:C10	1.357
C10:C11	1.378
C11:C12	1.401
C12:C4	1.424
C12:C7	1.400
C2-H13	1.087
N6-H14	1.002
C8-H15	1.083
C10-H16	1.081
C11-H17	1.080

angle	value (degrees)
F1-C2-F3	106.3
F1-C2-C4	110.3
F3-C2-C4	110.3
C2-C4-N5	119.5
C2-C4-C12	129.3
N5-C4-C12	111.3
C4-N5-N6	106.2
N5-N6-C7	112.1
N6-C7-C8	132.9
N6-C7-C12	106.4
C8-C7-C12	120.7
C7-C8-N9	120.3
C8-N9-C10	119.1
N9-C10-C11	124.8

## O=C(N[C@H]1CC[C@H]2CCS[C@H]21)[C@@]12CCC[C@H]1CCC2

bond	length (Å)
O1=C2	1.224
C2-N3	1.362
N3-C4	1.440
C4-C5	1.523
C5-C6	1.531
C6-C7	1.554
C7-C8	1.525
C8-C9	1.521
C9-S10	1.815
S10-C11	1.833
C2-C12	1.531
C12-C13	1.532
C13-C14	1.560
C14-C15	1.554
C15-C16	1.515
C16-C17	1.516
C17-C18	1.554
C18-C19	1.566
C11-C4	1.535
C16-C12	1.542
C11-C7	1.544
C19-C12	1.531
N3-H20	1.005
C4-H21	1.091
C5-H22	1.093
C5-H23	1.088
C6-H24	1.090
C6-H25	1.090
C7-H26	1.090
C8-H27	1.091
C8-H28	1.091
C9-H29	1.087
C9-H30	1.090
C11-H31	1.088
C13-H32	1.087
C13-H33	1.091
C14-H34	1.090
C14-H35	1.086
C15-H36	1.089
C15-H37	1.089
C16-H38	1.099
C17-H39	1.092
C17-H40	1.088
C18-H41	1.089
C18-H42	1.091
C19-H43	1.090
C19-H44	1.090

angle	value (degrees)
O1-C2-N3	121.2
O1-C2-C12	121.5
N3-C2-C12	117.4
C2-N3-C4	121.8
N3-C4-C5	114.0
N3-C4-C11	114.8
C5-C4-C11	103.3
C4-C5-C6	103.0
C5-C6-C7	106.6
C6-C7-C8	113.5
C6-C7-C11	105.1
C8-C7-C11	108.3
C7-C8-C9	106.4
C8-C9-S10	104.5